**Isomers of C6H10N2O2 (computed, gas phase, 298.15 K, ±0.2 kcal/mol)**

{"isomer": "C=CCC(=O)O/N=C/CN", "enthalpy_above_the_lowest_of_these_kcal_per_mol": 0.0}
{"isomer": "C=CCC(=O)O/N=C\\CN", "enthalpy_above_the_lowest_of_these_kcal_per_mol": 0.9}